# Geometry, calculated (gas phase, Å, at the energy minimum)

17
C4H6N4O3
N -0.591 0.007 -1.997
N -2.134 -1.205 -1.091
N -1.468 -0.449 -2.943
C 2.130 -0.662 1.438
O -0.520 -0.358 0.351
O -1.377 2.189 0.459
O 1.224 0.427 1.590
C -0.207 2.017 0.664
H 2.783 -0.492 0.580
H -2.737 -1.685 -0.448
H 1.073 0.674 -0.446
N -2.390 -1.170 -2.420
C 0.475 0.668 0.472
H 0.466 2.820 1.004
C -1.034 -0.480 -0.867
H 1.588 -1.597 1.307
H 2.719 -0.703 2.347
SMILES: CO[C@H](C=O)Oc1nnn[nH]1

49
C18H26O3S2
C -0.278 2.594 -3.355
H -1.695 0.600 -0.866
C -0.008 1.647 3.201
H 1.964 1.382 -2.441
S 2.600 -0.455 -1.202
C -0.395 0.681 1.137
O -0.053 3.776 3.852
H 0.400 3.538 5.851
C 2.043 -0.924 0.446
H -0.718 3.576 -3.205
H -1.303 -2.215 -1.811
H 0.800 2.716 -3.484
H -2.089 0.073 -3.651
O -0.614 1.838 -2.211
S -1.939 -1.562 1.085
C 0.292 1.698 4.599
H 1.501 -3.451 -0.208
H -1.133 -3.603 2.024
C -0.923 -2.554 2.222
H -0.695 2.160 -4.266
C 0.045 0.562 -2.027
C -0.209 2.929 2.789
H -1.575 -1.551 -4.114
C 0.681 -1.620 0.536
H 0.890 -1.489 2.690
H 0.500 0.867 5.248
H -0.460 3.381 1.849
C 1.478 0.892 -1.595
H 0.353 0.290 -4.177
C -1.430 -0.755 -3.386
H -1.203 -2.328 3.248
C -0.523 -0.639 0.359
H 0.686 -1.116 -3.180
H 0.746 -2.498 -1.471
H 2.808 -1.625 0.788
C -0.959 -0.181 -1.064
H 2.089 -0.058 1.107
O -0.057 0.492 2.502
H -2.753 -1.250 -1.708
C 0.008 -0.269 -3.308
C -1.694 -1.213 -1.953
H 1.480 1.618 -0.784
H -0.262 -3.383 -0.314
H 1.168 -3.099 2.031
C 0.247 3.011 4.927
C 0.652 -2.803 -0.434
C 0.544 -2.207 1.954
H 0.353 1.335 0.684
H -1.361 1.189 1.084
SMILES: CO[C@]12CCC[C@H]1[C@@]1(COc3ccoc3)SCC[C@]1(C)CSC2

49
C18H26O3S2
H -3.013 2.601 1.792
C -1.228 1.895 0.726
C -0.369 -1.523 -2.320
H 2.778 -0.969 -1.027
H -3.620 -2.407 -0.422
H -0.016 -2.419 -2.836
C -2.861 0.421 1.660
C 3.960 0.875 2.314
H -1.388 -0.356 -3.845
C -3.848 -1.351 -0.586
H 2.209 -2.117 -2.240
H 1.266 -3.012 -0.387
S -0.485 1.133 -2.211
C 0.623 -2.191 -0.066
H 3.809 0.028 2.958
C 3.158 1.264 1.195
H 5.779 1.928 3.052
H -0.133 0.166 1.369
C -2.712 1.823 1.093
O 4.824 2.726 1.406
O 2.062 0.579 0.800
H -2.416 0.366 2.657
H -1.078 2.506 -0.163
H 1.076 -1.772 0.834
C 0.600 -1.141 -1.197
C 3.718 2.389 0.674
C 2.020 -1.141 -1.791
H -1.163 -1.606 2.268
H -4.594 -1.026 0.142
H 0.376 -0.288 -3.956
C -1.743 -1.790 1.362
H -0.654 2.349 1.534
H -3.891 0.075 1.742
C -2.029 -0.443 0.699
H 2.122 1.193 -1.172
C 4.947 1.800 2.385
H -4.266 -1.235 -1.583
O -2.682 -0.555 -0.555
C 0.194 0.298 -0.712
H -1.348 -1.730 -1.904
H -3.321 1.916 0.194
S -0.912 -3.033 0.367
H -2.677 -2.261 1.674
H 3.478 3.030 -0.152
C -0.466 -0.341 -3.268
C -0.758 0.424 0.512
H 2.136 -0.389 -2.569
H 1.113 2.166 -0.105
C 1.419 1.145 -0.343
SMILES: CO[C@]12CCC[C@@H]1[C@]1(COc3ccoc3)SCC[C@]1(C)CSC2